## Conformers (computed, gas phase, atoms numbered as in the SMILES, hydrogens last, ±0.004 eV)

### C#Cc1nc(C(F)(F)F)c[nH]1

| conformer | shape | energy above the lowest (eV) |
| --- | --- | --- |
| 1 | N4-C5-C6-F7 -61° | 0.000 |
| 2 | N4-C5-C6-F7 0° | 0.068 |

14
C#Cc1nc(C(F)(F)F)c[nH]1 conformer 1, 0.000 eV
C -0.040 3.352 -1.609
C -0.040 2.280 -1.058
C -0.051 1.035 -0.376
N 0.297 -0.134 -0.869
C 0.117 -1.013 0.162
C 0.403 -2.463 0.000
F -0.359 -3.025 -0.940
F 0.166 -3.111 1.151
F 1.673 -2.693 -0.335
C -0.342 -0.384 1.285
N -0.446 0.929 0.928
H -0.034 4.288 -2.110
H -0.592 -0.748 2.264
H -0.753 1.690 1.507

14
C#Cc1nc(C(F)(F)F)c[nH]1 conformer 2, 0.068 eV
C -0.304 -1.552 -3.372
C -0.198 -1.018 -2.296
C -0.062 -0.359 -1.047
N -0.239 -0.891 0.146
C 0.003 0.127 1.022
C -0.093 -0.056 2.499
F -0.425 -1.295 2.826
F -1.007 0.769 3.035
F 1.071 0.231 3.104
C 0.328 1.285 0.366
N 0.283 0.959 -0.957
H -0.400 -2.039 -4.310
H 0.577 2.269 0.718
H 0.465 1.569 -1.735

### C#Cc1nc(C=C)c[nH]1

| conformer | shape | energy above the lowest (eV) |
| --- | --- | --- |
| 1 | N4-C5-C6-C7 0° | 0.000 |
| 2 | N4-C5-C6-C7 180° | 0.048 |

15
C#Cc1nc(C=C)c[nH]1 conformer 1, 0.000 eV
C 2.152 -0.253 3.197
C 1.571 -0.258 2.140
C 0.913 -0.289 0.882
N -0.189 0.350 0.558
C -0.439 0.013 -0.754
C -1.586 0.523 -1.490
C -2.494 1.350 -0.967
C 0.536 -0.841 -1.213
N 1.393 -1.026 -0.162
H 2.651 -0.237 4.134
H -1.677 0.192 -2.517
H -3.328 1.702 -1.555
H -2.407 1.683 0.057
H 0.684 -1.314 -2.166
H 2.219 -1.595 -0.144

15
C#Cc1nc(C=C)c[nH]1 conformer 2, 0.048 eV
C 1.396 1.416 -3.566
C 0.979 0.967 -2.527
C 0.484 0.404 -1.322
N 0.327 1.020 -0.169
C -0.175 0.074 0.694
C -0.470 0.427 2.076
C -0.961 -0.403 3.001
C -0.319 -1.129 0.040
N 0.104 -0.904 -1.240
H 1.766 1.827 -4.472
H -0.258 1.458 2.328
H -1.183 -1.439 2.780
H -1.153 -0.060 4.006
H -0.673 -2.090 0.363
H 0.136 -1.568 -1.992